# Calculated conformers of C[Si](C)(C)[C@@H](c1cnon1)[C@@H]1CCC[C@@]1(Cl)NN (isolated molecules, atoms numbered as in the SMILES, hydrogens last, ±0.1 kcal/mol)

| conformer | shape | ΔE (kcal/mol) |
| --- | --- | --- |
| 1 | C1-Si2-C5-C6 53°; Si2-C5-C6-C7 -119°; Si2-C5-C11-C12 -75°; C14-C15-N17-N18 -65°; C15-N17-N18-H38 84° | 0.00 |
| 2 | C1-Si2-C5-C6 -78°; Si2-C5-C6-C7 -134°; Si2-C5-C11-C12 -108°; C14-C15-N17-N18 -62°; C15-N17-N18-H38 81° | 0.55 |
| 3 | C1-Si2-C5-C6 -80°; Si2-C5-C6-C7 -100°; Si2-C5-C11-C12 -178°; C14-C15-N17-N18 -63°; C15-N17-N18-H38 82° | 0.98 |
| 4 | C1-Si2-C5-C6 180°; Si2-C5-C6-C7 -114°; Si2-C5-C11-C12 -67°; C14-C15-N17-N18 -173°; C15-N17-N18-H38 -162° | 1.88 |
| 5 | C1-Si2-C5-C6 163°; Si2-C5-C6-C7 60°; Si2-C5-C11-C12 -88°; C14-C15-N17-N18 178°; C15-N17-N18-H38 -162° | 2.32 |